Molecules relaxed and distorted, calculated positions (pm). Atoms in the order of the SMILES, hydrogens last

**CC#C[C@@H]1NC(=O)[C@@H]1B(O)O**

129 zJ higher:
| atom | x (pm) | y (pm) | z (pm) |
| --- | --- | --- | --- |
| C1 | -265.3 | 216.3 | 22.2 |
| C2 | -183.7 | 91.7 | -9.8 |
| C3 | -117.5 | -8.9 | -37.3 |
| C4 | -36.4 | -130.6 | -54.9 |
| N5 | -21.8 | -212.6 | 66.1 |
| C6 | 105.9 | -185.1 | 81.2 |
| O7 | 188.1 | -205.0 | 173.2 |
| C8 | 116.0 | -115.5 | -49.6 |
| B9 | 182.0 | 29.3 | -38.8 |
| O10 | 259.5 | 56.6 | 66.2 |
| O11 | 162.6 | 128.8 | -140.7 |
| H12 | -302.8 | 213.4 | 124.1 |
| H13 | -197.1 | 297.4 | 3.6 |
| H14 | -343.6 | 220.0 | -56.6 |
| H15 | -80.2 | -180.8 | -142.0 |
| H16 | -97.2 | -230.8 | 125.9 |
| H17 | 159.6 | -168.9 | -127.4 |
| H18 | 269.4 | -23.8 | 129.7 |
| H19 | 206.5 | 206.8 | -127.5 |

Relaxed:
| atom | x (pm) | y (pm) | z (pm) |
| --- | --- | --- | --- |
| C1 | -260.6 | 212.8 | 14.7 |
| C2 | -184.9 | 90.8 | -10.8 |
| C3 | -121.2 | -9.2 | -32.8 |
| C4 | -41.8 | -129.0 | -56.3 |
| N5 | -27.4 | -215.5 | 62.9 |
| C6 | 105.2 | -186.6 | 79.9 |
| O7 | 182.9 | -206.3 | 170.3 |
| C8 | 113.5 | -110.5 | -51.8 |
| B9 | 181.3 | 32.0 | -39.2 |
| O10 | 263.8 | 59.0 | 65.1 |
| O11 | 160.9 | 124.9 | -136.0 |
| H12 | -298.5 | 213.8 | 116.7 |
| H13 | -197.3 | 300.3 | 1.0 |
| H14 | -345.2 | 220.8 | -53.4 |
| H15 | -78.2 | -183.5 | -143.1 |
| H16 | -96.1 | -235.0 | 134.0 |
| H17 | 163.3 | -169.0 | -129.3 |
| H18 | 270.2 | -15.3 | 126.4 |
| H19 | 209.6 | 205.5 | -118.0 |

**CS/C(CC#N)=N/O**

Relaxed:
| atom | x (pm) | y (pm) | z (pm) |
| --- | --- | --- | --- |
| C1 | 84.0 | 138.1 | -198.4 |
| S2 | -22.4 | -4.3 | -172.8 |
| C3 | -31.4 | -6.7 | 1.0 |
| C4 | -110.6 | -120.7 | 60.3 |
| C5 | -22.7 | -223.7 | 116.1 |
| N6 | 46.4 | -305.9 | 158.5 |
| N7 | 26.8 | 83.6 | 70.5 |
| O8 | 6.5 | 60.2 | 207.7 |
| H9 | 180.3 | 121.7 | -151.1 |
| H10 | 37.9 | 227.5 | -157.8 |
| H11 | 96.0 | 147.3 | -306.0 |
| H12 | -173.5 | -166.1 | -16.0 |
| H13 | -174.2 | -82.3 | 139.9 |
| H14 | 56.9 | 131.2 | 248.0 |

1153 zJ higher:
| atom | x (pm) | y (pm) | z (pm) |
| --- | --- | --- | --- |
| C1 | 78.8 | 131.3 | -184.1 |
| S2 | -30.4 | -16.0 | -161.3 |
| C3 | -17.3 | -6.5 | 7.2 |
| C4 | -111.1 | -131.2 | 46.8 |
| C5 | -7.3 | -224.6 | 111.5 |
| N6 | 39.9 | -304.9 | 149.9 |
| N7 | 25.9 | 78.3 | 69.5 |
| O8 | 8.0 | 60.4 | 202.0 |
| H9 | 160.8 | 112.1 | -154.8 |
| H10 | 43.4 | 235.0 | -153.0 |
| H11 | 105.4 | 155.4 | -314.6 |
| H12 | -164.0 | -159.3 | -17.1 |
| H13 | -179.2 | -86.4 | 149.3 |
| H14 | 54.0 | 133.0 | 247.7 |

**O[C@@H](/C=C/C(F)F)c1cccs1**

Relaxed:
| atom | x (pm) | y (pm) | z (pm) |
| --- | --- | --- | --- |
| O1 | -209.1 | 4.1 | -32.5 |
| C2 | -75.8 | 33.5 | -70.5 |
| C3 | -16.8 | 125.5 | 32.0 |
| C4 | -80.2 | 167.0 | 141.3 |
| C5 | -13.9 | 257.2 | 238.7 |
| F6 | -84.3 | 373.1 | 251.2 |
| F7 | -12.0 | 200.1 | 362.3 |
| C8 | 7.3 | -90.3 | -87.6 |
| C9 | 69.4 | -133.5 | -201.6 |
| C10 | 140.5 | -255.2 | -183.1 |
| C11 | 130.3 | -301.6 | -55.1 |
| S12 | 35.5 | -198.4 | 43.3 |
| H13 | -240.7 | -66.6 | -89.0 |
| H14 | -74.5 | 85.4 | -167.2 |
| H15 | 85.0 | 157.0 | 12.3 |
| H16 | -181.6 | 136.8 | 163.1 |
| H17 | 88.5 | 282.6 | 211.6 |
| H18 | 64.2 | -79.5 | -295.0 |
| H19 | 195.7 | -305.8 | -260.7 |
| H20 | 172.6 | -391.5 | -13.6 |

40 zJ higher:
| atom | x (pm) | y (pm) | z (pm) |
| --- | --- | --- | --- |
| O1 | -210.8 | 2.5 | -32.3 |
| C2 | -77.1 | 34.0 | -68.7 |
| C3 | -16.1 | 121.4 | 30.5 |
| C4 | -81.0 | 167.0 | 139.6 |
| C5 | -15.6 | 255.7 | 240.0 |
| F6 | -82.2 | 370.6 | 251.4 |
| F7 | -12.2 | 200.6 | 365.9 |
| C8 | 7.6 | -90.1 | -86.7 |
| C9 | 68.5 | -135.2 | -200.5 |
| C10 | 138.4 | -255.3 | -183.4 |
| C11 | 131.6 | -299.7 | -58.6 |
| S12 | 34.2 | -198.9 | 45.3 |
| H13 | -238.5 | -71.0 | -88.3 |
| H14 | -75.3 | 86.7 | -166.7 |
| H15 | 85.6 | 153.8 | 13.9 |
| H16 | -183.5 | 139.1 | 161.6 |
| H17 | 90.6 | 281.6 | 209.4 |
| H18 | 66.4 | -78.9 | -297.7 |
| H19 | 194.9 | -307.3 | -259.2 |
| H20 | 174.3 | -391.3 | -14.1 |

**N[C@@H]1COC(=O)[C@@H]1Oc1ccccc1**

Relaxed:
| atom | x (pm) | y (pm) | z (pm) |
| --- | --- | --- | --- |
| N1 | 82.4 | -219.4 | 206.9 |
| C2 | -45.7 | -153.4 | 201.5 |
| C3 | -153.0 | -242.4 | 139.7 |
| O4 | -257.9 | -152.3 | 100.0 |
| C5 | -209.9 | -26.8 | 86.9 |
| O6 | -279.1 | 66.4 | 58.0 |
| C7 | -59.2 | -28.1 | 114.9 |
| O8 | 12.3 | -53.4 | -4.6 |
| C9 | 47.0 | 53.3 | -84.1 |
| C10 | 145.8 | 27.1 | -178.8 |
| C11 | 188.1 | 128.3 | -263.4 |
| C12 | 132.6 | 255.7 | -254.2 |
| C13 | 33.7 | 280.1 | -160.1 |
| C14 | -10.7 | 179.3 | -74.5 |
| H15 | 124.9 | -218.3 | 115.1 |
| H16 | 145.3 | -171.5 | 269.9 |
| H17 | -76.9 | -127.2 | 302.8 |
| H18 | -114.8 | -294.0 | 51.7 |
| H19 | -194.9 | -314.2 | 209.4 |
| H20 | -26.0 | 64.2 | 162.0 |
| H21 | 188.1 | -72.2 | -184.0 |
| H22 | 264.9 | 107.7 | -336.7 |
| H23 | 165.8 | 334.5 | -320.2 |
| H24 | -11.3 | 378.1 | -153.0 |
| H25 | -91.4 | 198.5 | -5.6 |

311 zJ higher:
| atom | x (pm) | y (pm) | z (pm) |
| --- | --- | --- | --- |
| N1 | 89.9 | -223.6 | 211.4 |
| C2 | -54.9 | -149.7 | 208.4 |
| C3 | -156.5 | -239.6 | 141.5 |
| O4 | -261.6 | -155.8 | 102.9 |
| C5 | -211.6 | -35.2 | 86.0 |
| O6 | -273.5 | 66.5 | 57.6 |
| C7 | -57.8 | -33.3 | 120.9 |
| O8 | 19.3 | -51.5 | -2.1 |
| C9 | 44.3 | 54.0 | -82.9 |
| C10 | 141.6 | 26.9 | -184.7 |
| C11 | 190.1 | 126.8 | -264.7 |
| C12 | 132.2 | 257.4 | -261.1 |
| C13 | 35.4 | 272.8 | -154.2 |
| C14 | -10.7 | 179.8 | -72.6 |
| H15 | 123.3 | -214.2 | 113.5 |
| H16 | 146.6 | -176.8 | 272.9 |
| H17 | -82.9 | -126.1 | 296.0 |
| H18 | -114.2 | -300.9 | 50.8 |
| H19 | -196.6 | -309.8 | 215.6 |
| H20 | -21.9 | 65.3 | 165.6 |
| H21 | 185.2 | -76.1 | -183.4 |
| H22 | 267.0 | 105.2 | -336.7 |
| H23 | 171.4 | 338.4 | -322.0 |
| H24 | -7.6 | 374.9 | -150.2 |
| H25 | -95.4 | 200.2 | -13.0 |

**CS(=O)(=O)C/C(CC#N)=N/O**

471 zJ higher:
| atom | x (pm) | y (pm) | z (pm) |
| --- | --- | --- | --- |
| C1 | -256.3 | 56.7 | -12.4 |
| S2 | -152.4 | -51.7 | -104.9 |
| O3 | -132.1 | -171.6 | -32.6 |
| O4 | -189.3 | -53.8 | -232.3 |
| C5 | 18.8 | 31.9 | -106.8 |
| C6 | 78.2 | 29.8 | 30.1 |
| C7 | 155.5 | -90.6 | 73.0 |
| C8 | 261.8 | -132.3 | -22.5 |
| N9 | 356.0 | -154.5 | -97.8 |
| N10 | 63.1 | 137.9 | 101.8 |
| O11 | 123.0 | 129.6 | 226.3 |
| H12 | -260.9 | 157.6 | -82.8 |
| H13 | -335.7 | 19.5 | -8.7 |
| H14 | -203.0 | 82.3 | 91.0 |
| H15 | 66.5 | -29.7 | -176.5 |
| H16 | 1.9 | 133.6 | -139.5 |
| H17 | 189.6 | -85.2 | 175.2 |
| H18 | 81.7 | -185.9 | 68.0 |
| H19 | 109.4 | 207.3 | 267.1 |

Relaxed:
| atom | x (pm) | y (pm) | z (pm) |
| --- | --- | --- | --- |
| C1 | -246.3 | 60.8 | -16.0 |
| S2 | -144.0 | -51.2 | -105.9 |
| O3 | -131.7 | -172.0 | -29.2 |
| O4 | -189.8 | -56.1 | -241.3 |
| C5 | 16.2 | 28.7 | -106.5 |
| C6 | 80.6 | 26.3 | 28.5 |
| C7 | 153.3 | -98.1 | 72.9 |
| C8 | 262.7 | -128.8 | -19.2 |
| N9 | 347.6 | -150.5 | -94.7 |
| N10 | 65.8 | 131.9 | 98.9 |
| O11 | 125.7 | 121.5 | 224.2 |
| H12 | -255.2 | 153.4 | -71.9 |
| H13 | -342.8 | 11.5 | -7.8 |
| H14 | -203.4 | 77.8 | 82.4 |
| H15 | 73.8 | -27.7 | -180.0 |
| H16 | 2.1 | 130.5 | -142.1 |
| H17 | 192.6 | -85.2 | 173.3 |
| H18 | 82.7 | -181.3 | 72.3 |
| H19 | 110.1 | 208.4 | 262.0 |

**C=CC/C=C/O[C@@H](C=C)CN**

Relaxed:
| atom | x (pm) | y (pm) | z (pm) |
| --- | --- | --- | --- |
| C1 | -338.7 | 49.7 | 281.0 |
| C2 | -213.5 | 5.5 | 270.2 |
| C3 | -94.8 | 93.4 | 246.1 |
| C4 | -23.9 | 68.3 | 115.5 |
| C5 | -76.4 | -5.2 | 17.4 |
| O6 | -23.0 | -32.1 | -105.0 |
| C7 | 96.4 | 35.5 | -141.7 |
| C8 | 219.4 | -26.1 | -81.8 |
| C9 | 223.2 | -143.4 | -19.2 |
| C10 | 101.5 | 31.3 | -294.8 |
| N11 | 101.2 | -101.3 | -353.7 |
| H12 | -421.0 | -17.9 | 299.2 |
| H13 | -361.7 | 155.0 | 272.1 |
| H14 | -193.7 | -100.9 | 278.5 |
| H15 | -22.9 | 78.3 | 327.1 |
| H16 | -125.7 | 198.1 | 252.1 |
| H17 | 74.0 | 112.7 | 104.3 |
| H18 | -173.0 | -52.8 | 27.0 |
| H19 | 89.1 | 140.3 | -110.6 |
| H20 | 310.7 | 30.8 | -96.4 |
| H21 | 133.1 | -200.9 | -3.5 |
| H22 | 316.1 | -183.4 | 18.8 |
| H23 | 15.1 | 85.9 | -332.6 |
| H24 | 190.8 | 84.7 | -327.6 |
| H25 | 179.7 | -154.8 | -318.6 |
| H26 | 18.0 | -150.5 | -323.8 |

408 zJ higher:
| atom | x (pm) | y (pm) | z (pm) |
| --- | --- | --- | --- |
| C1 | -338.7 | 49.7 | 281.0 |
| C2 | -213.5 | 5.5 | 270.2 |
| C3 | -94.8 | 93.4 | 246.1 |
| C4 | -53.2 | 54.9 | 118.8 |
| C5 | -76.4 | -5.2 | 17.4 |
| O6 | -23.0 | -32.1 | -105.0 |
| C7 | 96.4 | 35.5 | -141.7 |
| C8 | 219.4 | -26.1 | -81.8 |
| C9 | 223.2 | -143.4 | -19.2 |
| C10 | 101.5 | 31.3 | -294.8 |
| N11 | 101.2 | -101.3 | -353.7 |
| H12 | -421.0 | -17.9 | 299.2 |
| H13 | -361.7 | 155.0 | 272.1 |
| H14 | -193.7 | -100.9 | 278.5 |
| H15 | -22.9 | 78.3 | 327.1 |
| H16 | -125.7 | 198.1 | 252.1 |
| H17 | 74.0 | 112.7 | 104.3 |
| H18 | -173.0 | -52.8 | 27.0 |
| H19 | 89.1 | 140.3 | -110.6 |
| H20 | 310.7 | 30.8 | -96.4 |
| H21 | 133.1 | -200.9 | -3.5 |
| H22 | 316.1 | -183.4 | 18.8 |
| H23 | 15.1 | 85.9 | -332.6 |
| H24 | 190.8 | 84.7 | -327.6 |
| H25 | 179.7 | -154.8 | -318.6 |
| H26 | 18.0 | -150.5 | -323.8 |

**C#C/C=C\[C@@H](C=O)c1ccco1**

26 zJ higher:
| atom | x (pm) | y (pm) | z (pm) |
| --- | --- | --- | --- |
| C1 | -375.9 | 55.2 | 16.6 |
| C2 | -277.0 | 116.8 | -15.2 |
| C3 | -161.3 | 191.4 | -52.6 |
| C4 | -43.0 | 135.8 | -81.4 |
| C5 | -16.5 | -11.6 | -76.6 |
| C6 | 34.4 | -64.5 | -210.0 |
| O7 | 46.1 | 2.4 | -309.4 |
| C8 | 80.6 | -48.6 | 30.3 |
| C9 | 70.9 | -120.2 | 145.1 |
| C10 | 201.3 | -118.8 | 204.5 |
| C11 | 279.7 | -46.8 | 120.8 |
| O12 | 208.2 | -3.1 | 13.7 |
| H13 | -463.3 | 1.5 | 44.2 |
| H14 | -172.4 | 298.8 | -57.6 |
| H15 | 39.8 | 199.2 | -110.1 |
| H16 | -109.3 | -65.3 | -54.9 |
| H17 | 61.1 | -171.7 | -209.2 |
| H18 | -18.3 | -167.0 | 182.9 |
| H19 | 229.5 | -161.2 | 289.1 |
| H20 | 383.3 | -18.6 | 122.5 |

Relaxed:
| atom | x (pm) | y (pm) | z (pm) |
| --- | --- | --- | --- |
| C1 | -375.9 | 55.2 | 16.6 |
| C2 | -277.0 | 116.8 | -15.2 |
| C3 | -161.3 | 191.4 | -52.6 |
| C4 | -43.0 | 135.8 | -81.4 |
| C5 | -16.5 | -11.6 | -76.6 |
| C6 | 34.4 | -64.5 | -210.0 |
| O7 | 46.1 | 2.4 | -309.4 |
| C8 | 80.6 | -48.6 | 30.3 |
| C9 | 70.9 | -120.2 | 145.1 |
| C10 | 201.3 | -118.8 | 204.5 |
| C11 | 279.7 | -46.8 | 120.8 |
| O12 | 208.2 | -3.1 | 13.7 |
| H13 | -463.3 | 1.5 | 44.2 |
| H14 | -172.4 | 298.8 | -57.6 |
| H15 | 39.8 | 199.2 | -110.1 |
| H16 | -109.3 | -65.3 | -54.9 |
| H17 | 61.1 | -171.7 | -209.2 |
| H18 | -18.3 | -167.0 | 182.9 |
| H19 | 232.0 | -165.0 | 296.5 |
| H20 | 383.3 | -18.6 | 122.5 |

**C#C/C=N/OC(=O)CF**

Relaxed:
| atom | x (pm) | y (pm) | z (pm) |
| --- | --- | --- | --- |
| C1 | 191.4 | -304.1 | -88.9 |
| C2 | 155.1 | -189.3 | -93.3 |
| C3 | 117.0 | -52.7 | -104.6 |
| N4 | 27.0 | -6.5 | -26.1 |
| O5 | 6.4 | 129.2 | -55.9 |
| C6 | -89.2 | 186.5 | 24.6 |
| O7 | -115.0 | 301.4 | 9.0 |
| C8 | -153.3 | 95.3 | 127.2 |
| F9 | -245.0 | 167.7 | 198.0 |
| H10 | 222.2 | -405.6 | -83.8 |
| H11 | 164.2 | 10.5 | -179.0 |
| H12 | -77.9 | 55.6 | 194.9 |
| H13 | -202.8 | 11.9 | 77.9 |

241 zJ higher:
| atom | x (pm) | y (pm) | z (pm) |
| --- | --- | --- | --- |
| C1 | 193.2 | -303.5 | -96.0 |
| C2 | 151.4 | -177.8 | -94.6 |
| C3 | 118.7 | -47.8 | -107.6 |
| N4 | 24.6 | -9.2 | -22.2 |
| O5 | 9.3 | 127.3 | -52.2 |
| C6 | -96.0 | 182.7 | 22.0 |
| O7 | -115.2 | 299.8 | 17.3 |
| C8 | -152.8 | 89.7 | 132.6 |
| F9 | -246.5 | 171.3 | 201.6 |
| H10 | 222.4 | -403.1 | -89.4 |
| H11 | 163.9 | 9.4 | -178.3 |
| H12 | -82.7 | 58.2 | 191.4 |
| H13 | -198.7 | 10.7 | 75.3 |